# Computed bonds broken and formed (isolated molecules, 298.15 K, bond dissociation enthalpies in kJ/mol, machine-learned potential, ±2 kJ/mol)

CC(=O)Nc1coc(C2CC2)n1 + Cl (hydrogen chloride) -> CCl (chloromethane) + O=CNc1coc(C2CC2)n1: ΔH 57 kJ/mol
  broken: C-C in CC(=O)Nc1coc(C2CC2)n1 376, Cl-H in Cl (hydrogen chloride) 431
  formed: C-Cl in CCl (chloromethane) 350, C-H in O=CNc1coc(C2CC2)n1 400